**Electron affinities of radicals, calculated (isolated molecules, 298.15 K, ±1.9 kJ/mol)**

radical: anion; electron affinity (kJ/mol)
[O]B(O)N1CC1: [O-]B(O)N1CC1; 295
[O]CC1CN1OC(F)(F)F: [O-]CC1CN1OC(F)(F)F; 233
[O]CCC1CN1C(F)(F)F: [O-]CCC1CN1C(F)(F)F; 215
[O]CN1CC1C(F)(F)F: [O-]CN1CC1C(F)(F)F; 260
[O]CN1CC1c1ccccc1: [O-]CN1CC1c1ccccc1; 233
[O]N1CC1: [O-]N1CC1; 108
[S]C1CN1Br: [S-]C1CN1Br; 256
[S]N1CC1: [S-]N1CC1; 167